Geometry, computed (isolated molecules, Å, at the energy minimum):

24
C11H11FO
C 1.927 -0.428 -0.838
C 0.504 0.190 1.159
H -2.667 1.443 1.324
H -1.218 -0.133 -4.217
H 1.950 1.449 0.206
H -1.026 -1.926 3.361
C 1.815 0.396 0.456
H -0.474 1.846 0.212
C -0.588 1.020 0.901
H -1.832 1.077 -3.089
C 0.337 -0.872 2.050
C -0.937 0.713 -3.592
C 0.080 0.318 -2.622
C -1.942 -0.263 2.384
H -0.563 1.504 -4.239
F -3.128 -0.480 2.977
H 1.177 -1.519 2.267
C 0.927 -0.014 -1.830
C -0.887 -1.109 2.669
C -1.817 0.804 1.512
O 1.855 -1.819 -0.572
H 0.947 -2.019 -0.327
H 2.638 0.092 1.102
H 2.922 -0.273 -1.254
SMILES: CC#C[C@H](O)Cc1ccc(F)cc1